# Proton affinities of CC(=O)OCOCC(C)C, calculated (isolated molecules, 298.15 K, machine-learned potential, ±0.5 kcal/mol)

{"ion_formed": "CC(=[OH+])OCOCC(C)C", "atom": "O", "proton_affinity_kcal_per_mol": 205.4}
{"ion_formed": "CC(=O)OC[OH+]CC(C)C", "atom": "O", "proton_affinity_kcal_per_mol": 201.2}